Tautomers, calculated (isolated molecules, 298.15 K, from a machine-learned potential, ±0.6 kcal/mol):

| tautomer A | tautomer B | ΔH (A to B) (kcal/mol) | ΔG (A to B) (kcal/mol) |
| --- | --- | --- | --- |
| COC(O)C(=N)C(O)=NCC(=N)O | COC(=O)C(N)C(=O)NCC(N)=O | -43.8 | -44.5 |
| COC(O)C(=N)C(O)=NC=C(N)O | COC(=O)C(N)C(=O)NCC(N)=O | -47.1 | -47.9 |
| COC(O)=C(N)C(=O)NCC(=N)O | COC(=O)C(N)C(=O)NCC(N)=O | -21.5 | -22.1 |
| COC(=O)C(N)C(O)=NCC(=N)O | COC(=O)C(N)C(=O)NCC(N)=O | -26.5 | -26.4 |
| COC(O)C(=N)C(=O)NCC1CC1 | COC(=O)C(N)C(=O)NCC1CC1 | -18.8 | -19.0 |
| COC(O)=C(N)C(=O)NCC1CC1 | COC(=O)C(N)C(=O)NCC1CC1 | -9.1 | -9.6 |
| COC(O)=C(N)C(O)=NCC1CC1 | COC(=O)C(N)C(=O)NCC1CC1 | -21.0 | -21.6 |
| COC(=O)C(N)C(O)=NCC1CC1 | COC(=O)C(N)C(=O)NCC1CC1 | -13.8 | -13.8 |